**Conformers (computed, isolated molecules, atoms numbered as in the SMILES, hydrogens last, ±0.004 eV)**

**CC(=O)NCC(=O)c1cccc(C=O)c1**

conformer: shape | relative energy (eV)
- 1: C1-C2-N4-C5 -180°; C2-N4-C5-C6 179°; N4-C5-C6-O7 0°; C5-C6-C8-C9 0°; C11-C12-C13-O14 0° | 0.000
- 2: C1-C2-N4-C5 180°; C2-N4-C5-C6 -179°; N4-C5-C6-O7 0°; C5-C6-C8-C9 -180°; C11-C12-C13-O14 0° | 0.008
- 3: C1-C2-N4-C5 180°; C2-N4-C5-C6 -179°; N4-C5-C6-O7 0°; C5-C6-C8-C9 0°; C11-C12-C13-O14 -180° | 0.033
- 4: C1-C2-N4-C5 171°; C2-N4-C5-C6 -84°; N4-C5-C6-O7 -52°; C5-C6-C8-C9 -30°; C11-C12-C13-O14 1° | 0.106
- 5: C1-C2-N4-C5 -171°; C2-N4-C5-C6 84°; N4-C5-C6-O7 55°; C5-C6-C8-C9 -152°; C11-C12-C13-O14 2° | 0.108

**CC(=O)NCC(=O)c1cccc(CN)c1**

- 1: C1-C2-N4-C5 179°; C2-N4-C5-C6 -178°; N4-C5-C6-O7 -1°; C5-C6-C8-C9 -1°; C11-C12-C13-N14 -44° | 0.000
- 2: C1-C2-N4-C5 179°; C2-N4-C5-C6 -179°; N4-C5-C6-O7 0°; C5-C6-C8-C9 180°; C11-C12-C13-N14 141° | 0.003
- 3: C1-C2-N4-C5 175°; C2-N4-C5-C6 -169°; N4-C5-C6-O7 -1°; C5-C6-C8-C9 -178°; C11-C12-C13-N14 -143° | 0.005
- 4: C1-C2-N4-C5 -180°; C2-N4-C5-C6 -179°; N4-C5-C6-O7 -1°; C5-C6-C8-C9 -180°; C11-C12-C13-N14 41° | 0.005
- 5: C1-C2-N4-C5 -179°; C2-N4-C5-C6 179°; N4-C5-C6-O7 0°; C5-C6-C8-C9 1°; C11-C12-C13-N14 150° | 0.024

**CC(=O)NCC(=O)c1cccc(CO)c1**

- 1: C1-C2-N4-C5 -180°; C2-N4-C5-C6 180°; N4-C5-C6-O7 0°; C5-C6-C8-C9 0°; C11-C12-C13-O14 -63° | 0.000
- 2: C1-C2-N4-C5 179°; C2-N4-C5-C6 -176°; N4-C5-C6-O7 -1°; C5-C6-C8-C9 -178°; C11-C12-C13-O14 46° | 0.003
- 3: C1-C2-N4-C5 177°; C2-N4-C5-C6 -174°; N4-C5-C6-O7 0°; C5-C6-C8-C9 180°; C11-C12-C13-O14 145° | 0.007
- 4: C1-C2-N4-C5 -179°; C2-N4-C5-C6 180°; N4-C5-C6-O7 0°; C5-C6-C8-C9 -1°; C11-C12-C13-O14 149° | 0.014
- 5: C1-C2-N4-C5 -179°; C2-N4-C5-C6 179°; N4-C5-C6-O7 0°; C5-C6-C8-C9 1°; C11-C12-C13-O14 1° | 0.016

**CC(=O)NCC(=O)c1cccc(Cl)c1**

- 1: C1-C2-N4-C5 180°; C2-N4-C5-C6 -180°; N4-C5-C6-O7 0°; C5-C6-C8-C9 0° | 0.000
- 2: C1-C2-N4-C5 -176°; C2-N4-C5-C6 171°; N4-C5-C6-O7 1°; C5-C6-C8-C9 0° | 0.004
- 3: C1-C2-N4-C5 -180°; C2-N4-C5-C6 180°; N4-C5-C6-O7 0°; C5-C6-C8-C9 180° | 0.007
- 4: C1-C2-N4-C5 171°; C2-N4-C5-C6 -86°; N4-C5-C6-O7 -51°; C5-C6-C8-C9 -30° | 0.113

**CC(=O)NCC(=O)c1cccc(F)c1**

- 1: C1-C2-N4-C5 -180°; C2-N4-C5-C6 180°; N4-C5-C6-O7 0°; C5-C6-C8-C9 0° | 0.000
- 2: C1-C2-N4-C5 178°; C2-N4-C5-C6 179°; N4-C5-C6-O7 0°; C5-C6-C8-C9 1° | 0.001
- 3: C1-C2-N4-C5 179°; C2-N4-C5-C6 119°; N4-C5-C6-O7 108°; C5-C6-C8-C9 -7° | 0.077
- 4: C1-C2-N4-C5 -179°; C2-N4-C5-C6 -119°; N4-C5-C6-O7 -109°; C5-C6-C8-C9 9° | 0.088
- 5: C1-C2-N4-C5 171°; C2-N4-C5-C6 -86°; N4-C5-C6-O7 -51°; C5-C6-C8-C9 -30° | 0.118

**CC(=O)NCC(=O)c1cccc(NC(C)=O)c1**

- 1: C1-C2-N4-C5 179°; C2-N4-C5-C6 178°; N4-C5-C6-O7 0°; C5-C6-C8-C9 -1°; C11-C12-N13-C14 1° | 0.000
- 2: C1-C2-N4-C5 -178°; C2-N4-C5-C6 176°; N4-C5-C6-O7 0°; C5-C6-C8-C9 -1°; C11-C12-N13-C14 2° | 0.001
- 3: C1-C2-N4-C5 -180°; C2-N4-C5-C6 -180°; N4-C5-C6-O7 0°; C5-C6-C8-C9 180°; C11-C12-N13-C14 -2° | 0.024
- 4: C1-C2-N4-C5 179°; C2-N4-C5-C6 -178°; N4-C5-C6-O7 -1°; C5-C6-C8-C9 -179°; C11-C12-N13-C14 -179° | 0.032
- 5: C1-C2-N4-C5 180°; C2-N4-C5-C6 -180°; N4-C5-C6-O7 0°; C5-C6-C8-C9 0°; C11-C12-N13-C14 -177° | 0.057